Calculated conformers (isolated molecules, atoms numbered as in the SMILES, hydrogens last, ±0.1 kcal/mol)

C#CC[C@@H]1CC[C@H](S)CC1:

conformer: shape | ΔE (kcal/mol)
- 1: C2-C3-C4-C5 62°; C6-C7-S8-H20 -63°; C3 on C4 equatorial; S8 on C7 axial | 0.00
- 2: C2-C3-C4-C5 -62°; C6-C7-S8-H20 175°; C3 on C4 equatorial; S8 on C7 axial | 0.12
- 3: C2-C3-C4-C5 -175°; C6-C7-S8-H20 177°; C3 on C4 equatorial; S8 on C7 axial | 0.14
- 4: C2-C3-C4-C5 -62°; C6-C7-S8-H20 -62°; C3 on C4 equatorial; S8 on C7 axial | 0.23
- 5: C2-C3-C4-C5 62°; C6-C7-S8-H20 62°; C3 on C4 equatorial; S8 on C7 axial | 0.57

C#CC[C@@H]1CC[C@@H](S)CC1:

- 1: C2-C3-C4-C5 -175°; C6-C7-S8-H20 64°; C3 on C4 equatorial; S8 on C7 equatorial | 0.00
- 2: C2-C3-C4-C5 62°; C6-C7-S8-H20 63°; C3 on C4 equatorial; S8 on C7 equatorial | 0.10
- 3: C2-C3-C4-C5 -62°; C6-C7-S8-H20 179°; C3 on C4 equatorial; S8 on C7 equatorial | 0.21
- 4: C2-C3-C4-C5 62°; C6-C7-S8-H20 -58°; C3 on C4 equatorial; S8 on C7 equatorial | 0.27
- 5: C2-C3-C4-C5 60°; C6-C7-S8-H20 -64° | 6.29

CSc1ccc2c(S(C)(=O)=O)c[nH]c2c1:

- 1: C1-S2-C3-C4 -65°; C6-C7-S8-C9 -77° | 0.00
- 2: C1-S2-C3-C4 60°; C6-C7-S8-C9 77° | 0.00
- 3: C1-S2-C3-C4 -56°; C6-C7-S8-C9 77° | 0.13

C(=N/c1cnccn1)/[C@]12CCCC[C@H]1c1nocc12:

- 1: C1-N2-C3-C4 -128°; N2-C1-C9-C10 -102° | 0.00
- 2: C1-N2-C3-C4 -129°; N2-C1-C9-C10 -102° | 1.19
- 3: C1-N2-C3-C4 118°; N2-C1-C9-C10 -150° | 1.54
- 4: C1-N2-C3-C4 130°; N2-C1-C9-C10 97° | 1.64
- 5: C1-N2-C3-C4 -125°; N2-C1-C9-C10 50° | 2.80

C(=N/c1cnccn1)/[C@]12CCCC[C@@H]1c1nocc12:

- 1: C1-N2-C3-C4 130°; N2-C1-C9-C10 -51°; C1 on C9 axial; C19 on C9 equatorial; C15 on C14 equatorial | 0.00
- 2: C1-N2-C3-C4 -133°; N2-C1-C9-C10 -100°; C1 on C9 axial; C19 on C9 equatorial; C15 on C14 equatorial | 0.46
- 3: C1-N2-C3-C4 -87°; N2-C1-C9-C10 -62°; C1 on C9 axial; C19 on C9 equatorial; C15 on C14 equatorial | 2.22
- 4: C1-N2-C3-C4 136°; N2-C1-C9-C10 -53° | 2.69

C(=N\c1cnccn1)/[C@]12CCCC[C@@H]1c1nocc12:

- 1: C1-N2-C3-C4 151°; N2-C1-C9-C10 -26°; C1 on C9 axial; C19 on C9 equatorial; C15 on C14 equatorial | 0.00
- 2: C1-N2-C3-C4 -153°; N2-C1-C9-C10 139°; C1 on C9 axial; C19 on C9 equatorial; C15 on C14 equatorial | 1.95
- 3: C1-N2-C3-C4 158°; N2-C1-C9-C10 140°; C1 on C9 axial; C19 on C9 equatorial; C15 on C14 equatorial | 2.27
- 4: C1-N2-C3-C4 151°; N2-C1-C9-C10 -21° | 2.49
- 5: C1-N2-C3-C4 -149°; N2-C1-C9-C10 160° | 4.86